Computed reaction enthalpies from bond strengths (gas phase, 298.15 K, bond dissociation enthalpies in kJ/mol, from a machine-learned potential, ±2 kJ/mol)

CC(=O)CC(C)(O)O + C (methane) -> CC(=O)CC(C)(C)O + O (water): ΔH 2.4 kJ/mol
  broken: C-O in CC(=O)CC(C)(O)O 416.6, C-H in C (methane) 438.0
  formed: C-C in CC(=O)CC(C)(C)O 355.8, O-H in O (water) 496.4